# Geometry (computed, gas phase, Å, at the energy minimum)

47
C14H28BNO2S
C -1.6834 -0.3452 2.2241
H 1.3957 3.0861 -2.3299
H -1.0690 -2.6378 -1.7606
O 2.9200 -1.2310 1.3968
O 2.9991 1.0866 1.3957
H -2.8524 0.2559 0.4936
H 1.2609 -1.8672 -1.1499
S -2.2966 -2.6222 0.9466
H -2.0643 -4.4951 -0.4412
C -0.4487 -3.1768 -1.0414
C 0.7918 0.1625 0.6516
N -2.5958 3.0194 0.7291
H 1.2395 2.1577 0.0355
H -0.8881 2.2201 1.7296
H -0.8470 -0.6453 -0.4574
H 3.2111 1.4283 -1.4104
H 2.8118 -0.2776 -1.2356
H 0.0881 -3.9567 -1.5865
H -0.9767 0.1415 2.8995
H -0.1486 2.4219 -2.8697
C -0.8322 1.8365 -0.3936
H -2.1409 3.8851 0.4696
H -3.1012 3.1961 1.5879
C 0.6221 1.3360 -0.3427
H 0.3994 0.5754 1.5878
C -1.5982 1.9595 0.9306
C -2.3925 0.7148 1.3716
H 3.8675 0.8737 1.7446
H -3.2234 1.0888 1.9739
H -2.4250 -0.8145 2.8743
H 1.1143 -2.8086 0.3313
H 2.3988 -1.9997 1.1716
C -0.9759 -1.4798 1.4696
C 1.1165 1.0147 -1.7660
C 0.9034 2.1914 -2.7183
C -0.1304 -1.0233 0.2769
H -0.7247 -4.4154 0.7004
B 2.2891 -0.0489 1.1196
H 1.3380 1.9711 -3.6934
C 0.5497 -2.2182 -0.4018
H -0.3399 -2.0193 2.1807
C -1.3324 -3.8262 0.0097
H 2.9006 0.4331 -2.8355
H 0.5239 0.1718 -2.1421
C 2.5912 0.6236 -1.8074
H -1.4300 1.2263 -1.0776
H -0.8154 2.8313 -0.8411
SMILES: CC(C)[C@H]1C[C@@H](N)CC[C@H]2SCCC[C@@H]2[C@H]1B(O)O